## Vibrations of C[C@H](CS[C@H]1CCC[C@H]2CCCC[C@@H]2C1)c1nnns1, C15H25N3S2, computed (isolated molecules, harmonic)

Vibrational wavenumbers, cm⁻¹: 11, 34, 47, 59, 73, 89, 109, 141, 170, 186, 204, 219, 235, 243, 266, 279, 300, 320, 337, 356, 389, 398, 404, 440, 442, 472, 499, 519, 569, 599, 611, 669, 691, 738, 761, 771, 793, 806, 838, 843, 862, 874, 888, 902, 918, 924, 940, 948, 976, 992, 1016, 1023, 1051, 1067, 1074, 1079, 1082, 1105, 1108, 1116, 1131, 1134, 1141, 1154, 1162, 1201, 1219, 1228, 1236, 1260, 1261, 1266, 1276, 1279, 1287, 1306, 1325, 1332, 1338, 1340, 1344, 1371, 1375, 1383, 1385, 1390, 1393, 1399, 1406, 1407, 1412, 1414, 1451, 1468, 1482, 1486, 1489, 1491, 1494, 1496, 1500, 1506, 1507, 1512, 2980, 2990, 3006, 3008, 3013, 3015, 3020, 3021, 3025, 3028, 3044, 3056, 3058, 3060, 3065, 3065, 3067, 3068, 3071, 3077, 3081, 3096, 3117, 3124, 3134
Zero-point energy: 10.638 eV
Entropy at 298.15 K (vibrations below 60 cm^-1 counted as 60): 597.2 J/(mol K)
Rotational constants (GHz): 0.442, 0.224, 0.194